Computed deprotonation enthalpies of CSNC(N)=S (isolated molecules, 298.15 K, from a machine-learned potential, ±1.8 kJ/mol)

ion formed: atom; deprotonation enthalpy (kJ/mol)
CS[N-]C(N)=S: N; 1440
CSNC([NH-])=S: N; 1440